**Molecules in contact (computed, gas phase, best geometry found, against the relaxed molecules far apart, machine-learned potential, ±0.4 kJ/mol)**

pair: energy gained on contact (kJ/mol)
- COC=O with O=S=O: 23
- [OH3+] with [SiH4]: 51
- CP with O=S=O: 16
- C/N=C/OC with c1ccoc1: 14
- O=C/C=C/S with c1ccsc1: 15
- c1ccccc1 with BrBr: 16
- FC(F)N1CC1 with N#Cc1ccccc1: 24
- CS/C=[N+](/C)[O-] with CC#N: 36
- NCCC(=O)F with Clc1ccccc1: 26
- OC[C@@H]1CS1 with C=C: 11
- O=C(CO)CBr with COC: 27
- CN(C)C with C=C: 10

11
COC=O and O=S=O, energy gained on contact 23 kJ/mol
C -0.2021 0.7784 1.0152
O 1.0589 0.1771 1.3624
C 1.5271 -0.6891 0.4763
O 0.9939 -0.9974 -0.5589
H -0.1095 1.3291 0.0833
H -0.9647 0.0120 0.9088
H -0.4382 1.4452 1.8350
H 2.4820 -1.0947 0.8177
O -0.9769 0.7512 -2.4283
S -1.2170 -0.6506 -2.2573
O -2.1534 -1.0611 -1.2541

9
[OH3+] and [SiH4], energy gained on contact 51 kJ/mol
O -1.4469 -0.8590 0.9101
H -1.9331 -0.4504 1.6457
H -1.2207 -1.7801 1.1200
H -0.6209 -0.3078 0.6430
Si 1.0843 0.6974 -0.9386
H 2.5124 0.6115 -0.6339
H 0.6123 2.0132 -1.3707
H 0.4145 0.4747 0.4105
H 0.5982 -0.3994 -1.7861

10
CP and O=S=O, energy gained on contact 16 kJ/mol
C -0.3355 -0.7096 -0.8150
P -1.1053 0.6842 0.1117
H -0.0670 -1.4900 -0.1051
H -0.9851 -1.1240 -1.5800
H 0.5838 -0.3515 -1.2751
H -1.5853 1.4346 -0.9814
H -2.3524 0.0934 0.4009
O 2.4221 1.1113 0.4340
S 1.7938 0.8562 1.6963
O 1.6309 -0.5047 2.1137